## Conformers of CC(=O)Nc1ccc(S(C)(=O)=O)c2ccccc12 (calculated, gas phase, atoms numbered as in the SMILES, hydrogens last, from a machine-learned potential, ±0.004 eV)

| conformer | shape | relative energy (eV) |
| --- | --- | --- |
| 1 | C1-C2-N4-C5 178°; C2-N4-C5-C6 11°; C7-C8-S9-C10 -107° | 0.000 |
| 2 | C1-C2-N4-C5 -169°; C2-N4-C5-C6 115°; C7-C8-S9-C10 -108° | 0.073 |
| 3 | C1-C2-N4-C5 -5°; C2-N4-C5-C6 -47°; C7-C8-S9-C10 -107° | 0.078 |
| 4 | C1-C2-N4-C5 168°; C2-N4-C5-C6 -116°; C7-C8-S9-C10 -107° | 0.092 |
| 5 | C1-C2-N4-C5 7°; C2-N4-C5-C6 105°; C7-C8-S9-C10 108° | 0.094 |